Reaction enthalpies from bond strengths (calculated, isolated molecules, 298.15 K, bond dissociation enthalpies in kJ/mol, ±2 kJ/mol):

NC1CC(Cl)CO1 + ClCl → Cl + NC1(Cl)CC(Cl)CO1
Broken: H-C in NC1CC(Cl)CO1 396.4, Cl-Cl in ClCl 242.0
Formed: H-Cl in Cl 431.1, C-Cl in NC1(Cl)CC(Cl)CO1 350.3
ΔH = 638.4 - 781.4 = -143.0 kJ/mol